Calculated conformers (gas phase, atoms numbered as in the SMILES, hydrogens last, machine-learned potential, ±0.4 kJ/mol)

CN(C)[C@@H]1CC[C@H](c2ccc([N+](=O)[O-])cc2)C1

{"conformer": "1", "shape": "C1-N2-C4-C5 177°; C6-C7-C8-C9 123°; C10-C11-N12-O13 179°", "delta_e_kj_per_mol": 0.00}
{"conformer": "2", "shape": "C1-N2-C4-C5 -64°; C6-C7-C8-C9 -113°; C10-C11-N12-O13 1°", "delta_e_kj_per_mol": 1.07}
{"conformer": "3", "shape": "C1-N2-C4-C5 173°; C6-C7-C8-C9 -17°; C10-C11-N12-O13 179°", "delta_e_kj_per_mol": 2.29}
{"conformer": "4", "shape": "C1-N2-C4-C5 -74°; C6-C7-C8-C9 124°; C10-C11-N12-O13 -180°", "delta_e_kj_per_mol": 5.21}
{"conformer": "5", "shape": "C1-N2-C4-C5 -72°; C6-C7-C8-C9 128°; C10-C11-N12-O13 -180°", "delta_e_kj_per_mol": 8.46}

dimethylaminocyclopentane, CN(C)C1CCCC1

{"conformer": "1", "shape": "C1-N2-C4-C5 61°", "delta_e_kj_per_mol": 0.00}
{"conformer": "2", "shape": "C1-N2-C4-C5 57°", "delta_e_kj_per_mol": 8.59}

COC(=O)[C@@H]1CC[C@@H](B(O)O)C1

{"conformer": "1", "shape": "C1-O2-C3-O4 1°; O2-C3-C5-C6 -157°; C7-C8-B9-O10 78°; C8-B9-O10-H22 -177°; C8-B9-O11-H23 -2°", "delta_e_kj_per_mol": 0.00}
{"conformer": "2", "shape": "C1-O2-C3-O4 0°; O2-C3-C5-C6 -115°; C7-C8-B9-O10 25°; C8-B9-O10-H22 -4°; C8-B9-O11-H23 3°", "delta_e_kj_per_mol": 11.48}
{"conformer": "3", "shape": "C1-O2-C3-O4 0°; O2-C3-C5-C6 -118°; C7-C8-B9-O10 88°; C8-B9-O10-H22 4°; C8-B9-O11-H23 -4°", "delta_e_kj_per_mol": 12.69}
{"conformer": "4", "shape": "C1-O2-C3-O4 1°; O2-C3-C5-C6 -160°; C7-C8-B9-O10 -35°; C8-B9-O10-H22 -177°; C8-B9-O11-H23 178°", "delta_e_kj_per_mol": 15.61}
{"conformer": "5", "shape": "C1-O2-C3-O4 0°; O2-C3-C5-C6 64°; C7-C8-B9-O10 59°; C8-B9-O10-H22 -180°; C8-B9-O11-H23 180°", "delta_e_kj_per_mol": 15.87}